Effects of one substituent, computed (gas phase, 298.15 K, machine-learned potential, ±2 kJ/mol)

**Addition of bromine to the C=C bond with BrBr**

substituent	molecule	product	reaction enthalpy (kJ/mol)
amino	N#CC1=CC(N)C1	N#CC1(Br)CC(N)C1Br	-113.6
4-pyridyl	N#CC1=CC(c2ccncc2)C1	N#CC1(Br)CC(c2ccncc2)C1Br	-111.2
H	N#CC1=CCC1	N#CC1(Br)CCC1Br	-108.8
methylthio	CSC1C=C(C#N)C1	CSC1CC(Br)(C#N)C1Br	-107.8
fluoro	N#CC1=CC(F)C1	N#CC1(Br)CC(F)C1Br	-106.6

**Bond dissociation enthalpy**

substituent	molecule	product	bond dissociation enthalpy (kJ/mol)
nitro	COS(=O)(=O)OC[N+](=O)[O-]	CO[S](=O)=O + [O]C[N+](=O)[O-]	341.7
carboxy	COS(=O)(=O)OCC(=O)O	CO[S](=O)=O + [O]CC(=O)O	355.7
methyl	CCOS(=O)(=O)OC	CC[O] + CO[S](=O)=O	356.1
phenyl	COS(=O)(=O)OCc1ccccc1	CO[S](=O)=O + [O]Cc1ccccc1	358.7
2-hydroxyethyl	COS(=O)(=O)OCCCO	CO[S](=O)=O + [O]CCCO	360.4

substituent	molecule	product	bond dissociation enthalpy (kJ/mol)
2-furyl	CC(C)(C)C(Br)Cc1ccco1	CC(C)(C)[C](Br)Cc1ccco1 + [H]	405.8
H	CC(Br)C(C)(C)C	C[C](Br)C(C)(C)C + [H]	406.5
methyl	CCC(Br)C(C)(C)C	CC[C](Br)C(C)(C)C + [H]	406.5
cyclobutyl	CC(C)(C)C(Br)CC1CCC1	CC(C)(C)[C](Br)CC1CCC1 + [H]	406.7
hydroxymethyl	CC(C)(C)C(Br)CCO	CC(C)(C)[C](Br)CCO + [H]	409.8